**Computed acidities (gas phase, 298.15 K, machine-learned potential, ±0.6 kcal/mol)**

O=C(CC(F)(F)F)Nc1cccc(CO)c1:

ion formed: atom, deprotonation enthalpy (kcal/mol)
O=C(CC(F)(F)F)[N-]c1cccc(CO)c1: N, 336.9
O=C([CH-]C(F)(F)F)Nc1cccc(CO)c1: C, 347.3
O=C(CC(F)(F)F)Nc1cccc(C[O-])c1: O, 362.7

O=C(CC(F)(F)F)Nc1cccc(Cl)c1:

O=C(CC(F)(F)F)[N-]c1cccc(Cl)c1: N, 334.6
O=C([CH-]C(F)(F)F)Nc1cccc(Cl)c1: C, 345.7

O=C(CC(F)(F)F)Nc1cccc(O)c1:

O=C(CC(F)(F)F)[N-]c1cccc(O)c1: N, 337.8
O=C(CC(F)(F)F)Nc1cccc([O-])c1: O, 338.3
O=C([CH-]C(F)(F)F)Nc1cccc(O)c1: C, 347.6

O=C(CC(F)(F)F)Nc1cccc(S)c1:

O=C(CC(F)(F)F)Nc1cccc([S-])c1: S, 334.0
O=C(CC(F)(F)F)[N-]c1cccc(S)c1: N, 336.2
O=C([CH-]C(F)(F)F)Nc1cccc(S)c1: C, 345.2

O=C(CC(F)(F)F)Nc1cccc([N+](=O)[O-])c1:

O=C(CC(F)(F)F)[N-]c1cccc([N+](=O)[O-])c1: N, 329.2
O=C([CH-]C(F)(F)F)Nc1cccc([N+](=O)[O-])c1: C, 341.2

O=C(CC(F)(F)F)Nc1ccccc1:

O=C(CC(F)(F)F)[N-]c1ccccc1: N, 339.9
O=C([CH-]C(F)(F)F)Nc1ccccc1: C, 348.2

O=C(CC1CC1)Nc1cccc(Br)c1:

O=C(CC1CC1)[N-]c1cccc(Br)c1: N, 342.7
O=C([CH-]C1CC1)Nc1cccc(Br)c1: C, 361.1

O=C(CC1CC1)Nc1cccc(C2CC2)c1:

O=C(CC1CC1)[N-]c1cccc(C2CC2)c1: N, 347.0
O=C([CH-]C1CC1)Nc1cccc(C2CC2)c1: C, 364.6